Conformers (computed, isolated molecules, atoms numbered as in the SMILES, hydrogens last, ±0.4 kJ/mol):

**C/C(S)=C\C(=O)O**

| conformer | shape | ΔE (kJ/mol) |
| --- | --- | --- |
| 1 | C1-C2-S3-H11 3°; C2-C4-C5-O6 0°; C4-C5-O7-H13 180° | 0.00 |
| 2 | C1-C2-S3-H11 180°; C2-C4-C5-O6 -1°; C4-C5-O7-H13 180° | 0.15 |
| 3 | C1-C2-S3-H11 -175°; C2-C4-C5-O6 -175°; C4-C5-O7-H13 180° | 7.39 |
| 4 | C1-C2-S3-H11 -1°; C2-C4-C5-O6 -1°; C4-C5-O7-H13 0° | 22.25 |
| 5 | C1-C2-S3-H11 178°; C2-C4-C5-O6 -8°; C4-C5-O7-H13 -2° | 23.62 |

**O=C(Oc1cccs1)c1ccccc1**

| conformer | shape | ΔE (kJ/mol) |
| --- | --- | --- |
| 1 | O1-C2-O3-C4 0°; C2-O3-C4-C5 -179°; O1-C2-C9-C10 1° | 0.00 |
| 2 | O1-C2-O3-C4 0°; C2-O3-C4-C5 0°; O1-C2-C9-C10 -179° | 5.26 |
| 3 | O1-C2-O3-C4 0°; C2-O3-C4-C5 -96°; O1-C2-C9-C10 1° | 5.34 |
| 4 | O1-C2-O3-C4 -3°; C2-O3-C4-C5 32°; O1-C2-C9-C10 -179° | 5.53 |

**C=CCCO[SiH2]CN**

| conformer | shape | ΔE (kJ/mol) |
| --- | --- | --- |
| 1 | C1-C2-C3-C4 4°; C2-C3-C4-O5 -65°; C3-C4-O5-Si6 -83°; C4-O5-Si6-C7 120°; O5-Si6-C7-N8 -53° | 0.00 |
| 2 | C1-C2-C3-C4 116°; C2-C3-C4-O5 177°; C3-C4-O5-Si6 -178°; C4-O5-Si6-C7 -172°; O5-Si6-C7-N8 56° | 0.54 |
| 3 | C1-C2-C3-C4 122°; C2-C3-C4-O5 64°; C3-C4-O5-Si6 -163°; C4-O5-Si6-C7 -68°; O5-Si6-C7-N8 69° | 0.77 |
| 4 | C1-C2-C3-C4 115°; C2-C3-C4-O5 176°; C3-C4-O5-Si6 102°; C4-O5-Si6-C7 -167°; O5-Si6-C7-N8 55° | 1.72 |
| 5 | C1-C2-C3-C4 116°; C2-C3-C4-O5 177°; C3-C4-O5-Si6 -177°; C4-O5-Si6-C7 179°; O5-Si6-C7-N8 170° | 2.96 |

**OB(O)[C@@H](CCl)c1ccccc1**

| conformer | shape | ΔE (kJ/mol) |
| --- | --- | --- |
| 1 | H13-O1-B2-O3 -1°; O1-B2-O3-H14 -177°; O1-B2-C4-C5 40°; B2-C4-C5-Cl6 -170°; B2-C4-C7-C8 117° | 0.00 |
| 2 | H13-O1-B2-O3 2°; O1-B2-O3-H14 -179°; O1-B2-C4-C5 42°; B2-C4-C5-Cl6 62°; B2-C4-C7-C8 -51° | 2.60 |
| 3 | H13-O1-B2-O3 -178°; O1-B2-O3-H14 -177°; O1-B2-C4-C5 38°; B2-C4-C5-Cl6 -66°; B2-C4-C7-C8 120° | 7.46 |
| 4 | H13-O1-B2-O3 -2°; O1-B2-O3-H14 -1°; O1-B2-C4-C5 -41°; B2-C4-C5-Cl6 -61°; B2-C4-C7-C8 118° | 14.93 |
| 5 | H13-O1-B2-O3 -3°; O1-B2-O3-H14 1°; O1-B2-C4-C5 153°; B2-C4-C5-Cl6 -176°; B2-C4-C7-C8 -65° | 17.72 |

**CO[C@@](O)(CF)Cc1ccc(N)cc1**

| conformer | shape | ΔE (kJ/mol) |
| --- | --- | --- |
| 1 | C1-O2-C3-O4 -60°; O2-C3-O4-H18 -71°; O2-C3-C5-F6 55°; O2-C3-C7-C8 68°; C3-C7-C8-C9 97° | 0.00 |
| 2 | C1-O2-C3-O4 59°; O2-C3-O4-H18 70°; O2-C3-C5-F6 -69°; O2-C3-C7-C8 -167°; C3-C7-C8-C9 107° | 4.48 |
| 3 | C1-O2-C3-O4 -64°; O2-C3-O4-H18 -62°; O2-C3-C5-F6 57°; O2-C3-C7-C8 -178°; C3-C7-C8-C9 -86° | 6.28 |
| 4 | C1-O2-C3-O4 -54°; O2-C3-O4-H18 -68°; O2-C3-C5-F6 -66°; O2-C3-C7-C8 69°; C3-C7-C8-C9 96° | 8.13 |
| 5 | C1-O2-C3-O4 -57°; O2-C3-O4-H18 166°; O2-C3-C5-F6 -176°; O2-C3-C7-C8 -65°; C3-C7-C8-C9 79° | 11.64 |

**CS[C@@H]1C[N@@]1C**

| conformer | shape | ΔE (kJ/mol) |
| --- | --- | --- |
| 1 | C1-S2-C3-C4 139° | 0.00 |
| 2 | C1-S2-C3-C4 -86° | 4.72 |